Bond dissociation enthalpies, calculated (isolated molecules, 298.15 K, machine-learned potential, ±0.02 eV)

Nc1ccc(C=C=O)cc1:

bond,radicals formed,bond dissociation enthalpy (eV)
C-N,[NH2] + O=C=Cc1cc[c]cc1,4.508
C-C,Nc1cc[c]cc1 + [CH]=C=O,4.702
N-H,[NH]c1ccc(C=C=O)cc1 + [H],3.815
C-H,Nc1[c]cc(C=C=O)cc1 + [H],4.907
C-H,Nc1c[c]c(C=C=O)cc1 + [H],4.883
C-H,Nc1ccc([C]=C=O)cc1 + [H],3.992

C=CC1CCC(C=O)CC1:

bond,radicals formed,bond dissociation enthalpy (eV)
C-C,[CH]=C + O=CC1CC[CH]CC1,4.334
C-C,C=CC1CC[CH]CC1 + [CH]=O,3.593
C-H,[CH]=CC1CCC(C=O)CC1 + [H],4.813
C-H,C=[C]C1CCC(C=O)CC1 + [H],4.683
C-H,C=C[C]1CCC(C=O)CC1 + [H],3.642
C-H,C=CC1[CH]CC(C=O)CC1 + [H],4.311
C-H,C=CC1C[CH]C(C=O)CC1 + [H],4.306
C-H,C=CC1CC[C](C=O)CC1 + [H],3.762
C-H,C=CC1CCC([C]=O)CC1 + [H],3.868

C=CCC(C=C)OC(C)=N:

bond,radicals formed,bond dissociation enthalpy (eV)
C-C,[CH]=C + [CH2]C(C=C)OC(C)=N,4.408
C-C,[CH2]C=C + C=C[CH]OC(C)=N,2.575
C-C,C=CC[CH]OC(C)=N + [CH]=C,4.297
C-O,C=C[CH]CC=C + CC(=N)[O],2.884
C-O,C=CCC([O])C=C + C[C]=N,4.268
C-C,C=CCC(C=C)O[C]=N + [CH3],4.114
C-H,[CH]=CCC(C=C)OC(C)=N + [H],4.840
C-H,C=[C]CC(C=C)OC(C)=N + [H],4.689
C-H,C=C[CH]C(C=C)OC(C)=N + [H],3.781
C-H,C=CC[C](C=C)OC(C)=N + [H],3.660
C-H,C=[C]C(CC=C)OC(C)=N + [H],4.749
C-H,[CH]=CC(CC=C)OC(C)=N + [H],4.851
C-H,[CH2]C(=N)OC(C=C)CC=C + [H],4.185
N-H,C=CCC(C=C)OC(C)=[N] + [H],4.257